# Electron affinities of radicals, calculated (isolated molecules, 298.15 K, from a machine-learned potential, ±1.8 kJ/mol)

| radical | anion | electron affinity (kJ/mol) |
| --- | --- | --- |
| [S]c1nnno1 | [S-]c1nnno1 | 369 |